**Reaction thermochemistry, computed (gas phase, 298.15 K, from a machine-learned potential, ±3 kJ/mol)**

{"reaction": "CN(C)C1NCCCS1 + OO = CN(C)C1NCCCS1=O + O", "type": "oxidation of the sulfur atom with hydrogen peroxide", "delta_h_kj_per_mol": -222}
{"reaction": "CC(O)CCC(C)(C)C + ClCl = CC(O)C(Cl)CC(C)(C)C + Cl", "type": "chlorination of a saturated carbon", "delta_h_kj_per_mol": -129}
{"reaction": "O=[N+]([O-])OC1CCCC1 + ClCl = O=[N+]([O-])OC1(Cl)CCCC1 + Cl", "type": "chlorination of a saturated carbon", "delta_h_kj_per_mol": -120}
{"reaction": "CNCC(N)=O + O = CNCC(=O)O + N", "type": "hydrolysis of the C(=O)-N bond", "delta_h_kj_per_mol": 12}
{"reaction": "NC(=O)C1CCCOC1 + ClCl = NC(=O)C1(Cl)CCCOC1 + Cl", "type": "chlorination of a saturated carbon", "delta_h_kj_per_mol": -125}
{"reaction": "C#CCPCC(=C)C + Br = C#CCPCC(C)CBr", "type": "addition of hydrogen bromide to the C=C bond", "delta_h_kj_per_mol": -56}
{"reaction": "COCCC=NO + C = CC=NO + CCOC", "type": "exchange of groups with methane", "delta_h_kj_per_mol": 8}
{"reaction": "C=COC(=O)CP(C)C + O = C=CO + CP(C)CC(=O)O", "type": "hydrolysis of the C(=O)-O bond", "delta_h_kj_per_mol": 2}
{"reaction": "COCC=NOC(C)=O + C = C=NOC(C)=O + CCOC", "type": "exchange of groups with methane", "delta_h_kj_per_mol": 24}
{"reaction": "COC1CC(CO)CO1 + ClCl = COC1CC(Cl)(CO)CO1 + Cl", "type": "chlorination of a saturated carbon", "delta_h_kj_per_mol": -128}
{"reaction": "O=C(O)C1CCCSC1 + ClCl = O=C(O)C1CCC(Cl)SC1 + Cl", "type": "chlorination of a saturated carbon", "delta_h_kj_per_mol": -126}
{"reaction": "CC(F)CCN + ClCl = CC(F)C(Cl)CN + Cl", "type": "chlorination of a saturated carbon", "delta_h_kj_per_mol": -127}